Heats of reaction, computed (gas phase, 298.15 K, from a machine-learned potential, ±3 kJ/mol):

reaction: type; ΔH (kJ/mol); ΔG (kJ/mol)
- O=C(O)C(O)C(O)CB(O)O + CO → COC(=O)C(O)C(O)CB(O)O + O: esterification with methanol; -21.8; -17.0
- O=C(O)C(O)C(O)CC(F)F + ClCl → O=C(O)C(O)C(O)C(Cl)C(F)F + Cl: chlorination of a saturated carbon; -109.3; -105.3
- O=C(O)CC(O)C(O)CB(O)O → O=C(O)CC(O)C=CB(O)O + O: loss of water; 72.5; 18.2